## Calculated bond dissociation enthalpy by substituent (gas phase, 298.15 K, ±2 kJ/mol)

substituent: molecule; product; bond dissociation enthalpy (kJ/mol)
amino: NCNC(=O)OCF; NCNC(=O)O[CH]F + [H]; 426
aminomethyl: NCCNC(=O)OCF; NCCNC(=O)O[CH]F + [H]; 425
acetoxy: CC(=O)OCNC(=O)OCF; CC(=O)OCNC(=O)O[CH]F + [H]; 427
methylthio: CSCNC(=O)OCF; CSCNC(=O)O[CH]F + [H]; 426
methoxycarbonyl: COC(=O)CNC(=O)OCF; COC(=O)CNC(=O)O[CH]F + [H]; 426
tert-butyl: CC(C)(C)CNC(=O)OCF; CC(C)(C)CNC(=O)O[CH]F + [H]; 426
hydroxymethyl: O=C(NCCO)OCF; O=C(NCCO)O[CH]F + [H]; 426
methylsulfonyl: CS(=O)(=O)CNC(=O)OCF; CS(=O)(=O)CNC(=O)O[CH]F + [H]; 430
vinyl: C=CCNC(=O)OCF; C=CCNC(=O)O[CH]F + [H]; 426
carboxy: O=C(O)CNC(=O)OCF; O=C(O)CNC(=O)O[CH]F + [H]; 427
hydroxy: O=C(NCO)OCF; O=C(NCO)O[CH]F + [H]; 432
ethyl: CCCNC(=O)OCF; CCCNC(=O)O[CH]F + [H]; 426
cyclopropyl: O=C(NCC1CC1)OCF; O=C(NCC1CC1)O[CH]F + [H]; 418
H: CNC(=O)OCF; CNC(=O)O[CH]F + [H]; 426
dimethylamino: CN(C)CNC(=O)OCF; CN(C)CNC(=O)O[CH]F + [H]; 426
ethynyl: C#CCNC(=O)OCF; C#CCNC(=O)O[CH]F + [H]; 427
bromo: O=C(NCBr)OCF; O=C(NCBr)O[CH]F + [H]; 428
cyano: N#CCNC(=O)OCF; N#CCNC(=O)O[CH]F + [H]; 428
isopropyl: CC(C)CNC(=O)OCF; CC(C)CNC(=O)O[CH]F + [H]; 426
carbamoyl: NC(=O)CNC(=O)OCF; NC(=O)CNC(=O)O[CH]F + [H]; 428

2-thienyl: CCN(C)C(=O)Cc1cccs1; CC[N]C(=O)Cc1cccs1 + [CH3]; 371
bromo: CCN(C)C(=O)CBr; CC[N]C(=O)CBr + [CH3]; 371
nitro: CCN(C)C(=O)C[N+](=O)[O-]; CC[N]C(=O)C[N+](=O)[O-] + [CH3]; 375
tert-butyl: CCN(C)C(=O)CC(C)(C)C; CC[N]C(=O)CC(C)(C)C + [CH3]; 367
acetyl: CCN(C)C(=O)CC(C)=O; CC[N]C(=O)CC(C)=O + [CH3]; 377
trifluoromethyl: CCN(C)C(=O)CC(F)(F)F; CC[N]C(=O)CC(F)(F)F + [CH3]; 374
ethyl: CCCC(=O)N(C)CC; CCCC(=O)[N]CC + [CH3]; 370
H: CCN(C)C(C)=O; CC[N]C(C)=O + [CH3]; 371
benzyl: CCN(C)C(=O)CCc1ccccc1; CC[N]C(=O)CCc1ccccc1 + [CH3]; 369
methoxy: CCN(C)C(=O)COC; CC[N]C(=O)COC + [CH3]; 372
ethynyl: C#CCC(=O)N(C)CC; C#CCC(=O)[N]CC + [CH3]; 371
methyl: CCC(=O)N(C)CC; CC[N]C(=O)CC + [CH3]; 368
2-hydroxyethyl: CCN(C)C(=O)CCCO; CC[N]C(=O)CCCO + [CH3]; 370
phenyl: CCN(C)C(=O)Cc1ccccc1; CC[N]C(=O)Cc1ccccc1 + [CH3]; 375
vinyl: C=CCC(=O)N(C)CC; C=CCC(=O)[N]CC + [CH3]; 373
cyclopropyl: CCN(C)C(=O)CC1CC1; CC[N]C(=O)CC1CC1 + [CH3]; 369
carbamoyl: CCN(C)C(=O)CC(N)=O; CC[N]C(=O)CC(N)=O + [CH3]; 379
cyano: CCN(C)C(=O)CC#N; CC[N]C(=O)CC#N + [CH3]; 376
methylthio: CCN(C)C(=O)CSC; CC[N]C(=O)CSC + [CH3]; 371
acetamido: CCN(C)C(=O)CNC(C)=O; CC[N]C(=O)CNC(C)=O + [CH3]; 377